Electron affinities of radicals (calculated, gas phase, 298.15 K, ±0.02 eV):

| radical | anion | electron affinity (eV) |
| --- | --- | --- |
| N#C[CH]C1=CCCC1 | N#C[CH-]C1=CCCC1 | 1.623 |
| N#C[CH]C1=CCCC1c1ccncc1 | N#C[CH-]C1=CCCC1c1ccncc1 | 1.944 |
| N#C[CH]C1CCC=C1N | N#C[CH-]C1CCC=C1N | 1.743 |
| N#CCC1CCC=C1[NH] | N#CCC1CCC=C1[NH-] | 1.664 |
| N#C[CH]C1CCC=C1c1ccc(C#N)cc1 | N#C[CH-]C1CCC=C1c1ccc(C#N)cc1 | 2.010 |